Bond lengths and angles of CC(=O)C(C)(C)CN, computed (gas phase, atoms numbered as in the SMILES, hydrogens last)

bond: length (Å)
C1-C2: 1.509
C2=O3: 1.214
C2-C4: 1.528
C4-C5: 1.527
C4-C6: 1.533
C4-C7: 1.529
C7-N8: 1.461
C1-H9: 1.089
C1-H10: 1.090
C1-H11: 1.085
C5-H12: 1.091
C5-H13: 1.089
C5-H14: 1.088
C6-H15: 1.090
C6-H16: 1.090
C6-H17: 1.091
C7-H18: 1.094
C7-H19: 1.092
N8-H20: 1.010
N8-H21: 1.012

angle: value (degrees)
C1-C2-O3: 120.5
C1-C2-C4: 118.4
O3-C2-C4: 121.2
C2-C4-C5: 111.5
C2-C4-C6: 107.2
C2-C4-C7: 109.2
C5-C4-C6: 109.9
C5-C4-C7: 110.4
C6-C4-C7: 108.6
C4-C7-N8: 111.5